Distorted molecules: calculated positions (Å), relaxed positions (Å), forces (eV/Å, ±0.009) and work on the way back, half of force times distance (eV); atoms in the order of the SMILES, hydrogens last

N#CN1C[C@@H]1C=O

N1: at (1.03, -1.47, 2.74); relaxed (1.00, -1.55, 2.54); force (-1.97, 2.29, -11.27); work (1.06)
C2: at (0.76, -1.16, 1.22); relaxed (0.81, -1.15, 1.47); force (4.03, -4.13, 15.90); work (2.07)
N3: at (0.52, -0.80, 0.05); relaxed (0.64, -0.70, 0.20); force (11.17, 2.01, 2.85); work (0.98)
C4: at (-0.60, -0.89, -0.40); relaxed (-0.71, -0.81, -0.35); force (-15.71, -0.63, 0.38); work (0.85)
C5: at (-0.36, 0.50, 0.10); relaxed (-0.19, 0.52, 0.06); force (4.05, -0.65, -10.35); work (0.54)
C6: at (0.36, 1.39, -1.14); relaxed (0.30, 1.45, -0.99); force (-11.41, 9.57, 17.98); work (1.98)
O7: at (0.17, 2.66, -0.89); relaxed (0.04, 2.63, -0.98); force (1.01, -4.70, -1.65); work (0.08)
H8: at (-1.57, -1.22, 0.36); relaxed (-1.47, -1.26, 0.27); force (2.68, -0.22, -2.45); work (0.25)
H9: at (-0.64, -1.09, -1.39); relaxed (-0.73, -1.07, -1.40); force (-1.22, -0.46, -3.21); work (0.07)
H10: at (-0.42, 0.85, 1.01); relaxed (-0.59, 0.96, 0.96); force (-0.89, 1.81, 4.26); work (0.07)
H11: at (0.82, 1.19, -1.83); relaxed (0.91, 0.98, -1.78); force (8.27, -4.90, -12.45); work (0.58)

Sum of the work: 8.53 eV. Energy above the relaxed shape: 9.57 eV

CN(C)/C=C/CCCl

C1: at (0.02, 1.17, 2.49); relaxed (-0.06, 1.17, 2.59); force (-5.47, 5.45, 12.33); work (0.84)
N2: at (0.51, 0.61, 1.53); relaxed (0.57, 0.57, 1.43); force (4.95, -7.89, -11.00); work (0.86)
C3: at (1.33, -0.71, 1.73); relaxed (1.41, -0.56, 1.74); force (9.86, 16.74, 0.94); work (1.65)
C4: at (-0.18, 0.67, 0.33); relaxed (-0.25, 0.44, 0.32); force (-2.02, -4.39, -4.30); work (0.60)
C5: at (-0.37, -0.44, -0.75); relaxed (-0.24, -0.55, -0.59); force (16.90, 0.02, 24.43); work (3.05)
C6: at (-1.04, -0.37, -1.70); relaxed (-1.09, -0.50, -1.83); force (-14.91, 0.22, -20.03); work (1.66)
C7: at (-0.19, -0.11, -3.10); relaxed (-0.23, -0.24, -3.05); force (-5.23, -4.31, 0.08); work (0.39)
Cl8: at (-1.13, -0.21, -4.69); relaxed (-1.21, -0.25, -4.55); force (0.21, 0.46, 1.13); work (0.06)
H9: at (0.84, 1.41, 3.27); relaxed (0.71, 1.48, 3.29); force (-1.59, -0.18, -0.65); work (0.09)
H10: at (-0.89, 0.32, 3.18); relaxed (-0.74, 0.49, 3.10); force (1.79, 2.43, -1.39); work (0.40)
H11: at (-0.49, 2.17, 2.18); relaxed (-0.61, 2.06, 2.28); force (0.41, -1.67, 0.94); work (0.11)
H12: at (0.87, -1.43, 1.85); relaxed (0.83, -1.46, 1.98); force (-7.44, -11.68, 1.75); work (0.44)
H13: at (2.15, -0.36, 2.74); relaxed (2.04, -0.31, 2.59); force (-2.93, -1.40, -2.53); work (0.32)
H14: at (2.07, -0.55, 0.97); relaxed (2.06, -0.79, 0.89); force (-0.04, -1.26, -0.75); work (0.18)
H15: at (-1.07, 1.31, 0.18); relaxed (-0.93, 1.27, 0.19); force (0.89, 0.62, 0.78); work (0.05)
H16: at (0.38, -1.39, -0.39); relaxed (0.42, -1.40, -0.48); force (-2.11, 2.36, -1.71); work (0.02)
H17: at (-1.92, 0.41, -1.67); relaxed (-1.84, 0.29, -1.74); force (1.58, -1.17, -0.19); work (0.14)
H18: at (-1.58, -1.43, -1.87); relaxed (-1.63, -1.44, -1.97); force (0.74, 2.08, -0.13); work (-0.02)
H19: at (0.27, 0.73, -3.01); relaxed (0.25, 0.73, -3.00); force (2.66, 5.19, 0.18); work (-0.03)
H20: at (0.42, -0.93, -3.23); relaxed (0.53, -1.01, -3.18); force (1.77, -1.63, 0.11); work (0.17)

Sum of the work: 10.97 eV. Energy above the relaxed shape: 9.95 eV

NC[C@@H](F)Br

N1: at (-0.97, 0.91, 0.63); relaxed (-1.04, 0.89, 0.56); force (-4.06, -0.97, -2.58); work (0.24)
C2: at (-0.13, -0.22, 0.67); relaxed (-0.13, -0.22, 0.67); force (1.17, -0.36, 0.51); work (0.00)
C3: at (0.65, -0.58, -0.58); relaxed (0.65, -0.58, -0.58); force (-0.04, 0.07, -0.04); work (0.00)
F4: at (-0.22, -0.88, -1.59); relaxed (-0.22, -0.88, -1.59); force (-0.02, 0.00, -0.03); work (0.00)
Br5: at (1.77, 0.90, -1.17); relaxed (1.77, 0.90, -1.17); force (-0.01, -0.01, 0.00); work (0.00)
H6: at (-0.54, 1.73, 0.31); relaxed (-0.54, 1.73, 0.31); force (1.02, 0.94, -0.20); work (0.00)
H7: at (-1.71, 0.72, -0.18); relaxed (-1.71, 0.72, -0.18); force (1.76, 0.59, 2.32); work (0.00)
H8: at (0.59, -0.03, 1.47); relaxed (0.59, -0.03, 1.47); force (0.26, -0.34, 0.01); work (0.00)
H9: at (-0.69, -1.11, 0.95); relaxed (-0.69, -1.11, 0.95); force (-0.08, 0.08, -0.01); work (0.00)
H10: at (1.32, -1.42, -0.45); relaxed (1.32, -1.42, -0.45); force (0.00, -0.02, 0.02); work (0.00)

Sum of the work: 0.24 eV. Energy above the relaxed shape: 0.26 eV

C(=N/CC1CC1)/c1ccncc1

C1: at (0.67, 0.72, 1.54); relaxed (0.67, 0.72, 1.54); force (0.00, -0.01, -0.01); work (0.00)
N2: at (-0.45, 1.24, 1.26); relaxed (-0.45, 1.24, 1.26); force (0.03, 0.00, 0.03); work (0.00)
C3: at (-1.37, 0.60, 0.33); relaxed (-1.37, 0.60, 0.33); force (-0.01, -0.03, -0.01); work (0.00)
C4: at (-2.01, 1.65, -0.54); relaxed (-2.01, 1.65, -0.54); force (-0.08, 0.05, 0.00); work (0.00)
C5: at (-1.31, 2.08, -1.79); relaxed (-1.31, 2.08, -1.79); force (-3.24, 1.74, 0.80); work (0.00)
C6: at (-2.57, 1.25, -1.87); relaxed (-2.57, 1.25, -1.87); force (-0.02, 0.01, 0.02); work (0.00)
C7: at (1.26, -0.57, 1.08); relaxed (1.26, -0.57, 1.08); force (0.01, 0.04, 0.00); work (0.00)
C8: at (0.55, -1.76, 1.00); relaxed (0.55, -1.76, 1.00); force (-0.01, -0.04, 0.00); work (0.00)
C9: at (1.21, -2.91, 0.59); relaxed (1.21, -2.91, 0.59); force (0.00, -0.01, -0.01); work (0.00)
N10: at (2.50, -2.95, 0.26); relaxed (2.50, -2.95, 0.26); force (-0.03, -0.03, 0.00); work (0.00)
C11: at (3.18, -1.81, 0.35); relaxed (3.18, -1.81, 0.35); force (0.01, 0.03, 0.00); work (0.00)
C12: at (2.62, -0.61, 0.76); relaxed (2.62, -0.61, 0.76); force (0.01, -0.01, 0.00); work (0.00)
H13: at (1.32, 1.30, 2.20); relaxed (1.32, 1.30, 2.20); force (-0.01, 0.00, 0.00); work (0.00)
H14: at (-0.89, -0.14, -0.31); relaxed (-0.89, -0.14, -0.31); force (0.00, 0.01, 0.01); work (0.00)
H15: at (-2.14, 0.09, 0.91); relaxed (-2.14, 0.09, 0.91); force (0.01, 0.01, -0.01); work (0.00)
H16: at (-2.54, 2.42, 0.01); relaxed (-2.54, 2.42, 0.01); force (0.00, -0.02, 0.00); work (0.00)
H17: at (-0.45, 1.63, -2.01); relaxed (-0.38, 1.59, -2.03); force (3.38, -1.78, -0.84); work (0.16)
H18: at (-1.37, 3.11, -2.08); relaxed (-1.37, 3.11, -2.08); force (-0.06, 0.00, 0.02); work (0.00)
H19: at (-2.46, 0.21, -2.16); relaxed (-2.46, 0.21, -2.16); force (0.00, 0.01, 0.00); work (0.00)
H20: at (-3.47, 1.72, -2.21); relaxed (-3.47, 1.72, -2.21); force (0.00, -0.01, 0.00); work (0.00)
H21: at (-0.49, -1.81, 1.27); relaxed (-0.49, -1.81, 1.27); force (0.00, 0.00, 0.00); work (0.00)
H22: at (0.67, -3.85, 0.53); relaxed (0.67, -3.85, 0.53); force (0.01, 0.02, 0.00); work (0.00)
H23: at (4.23, -1.85, 0.08); relaxed (4.23, -1.85, 0.08); force (0.00, 0.00, 0.00); work (0.00)
H24: at (3.23, 0.28, 0.83); relaxed (3.23, 0.28, 0.83); force (0.00, 0.00, 0.00); work (0.00)

Sum of the work: 0.16 eV. Energy above the relaxed shape: 0.16 eV

CC(=O)CC[C@@H](C=O)C(C)=O

C1: at (-0.80, -2.80, 0.22); relaxed (-0.84, -2.78, 0.23); force (-3.48, 4.39, -0.54); work (0.11)
C2: at (-0.64, -1.31, 0.81); relaxed (-0.69, -1.40, 0.82); force (-3.50, -2.76, 0.51); work (0.21)
O3: at (-1.66, -0.69, 1.12); relaxed (-1.65, -0.73, 1.14); force (1.79, -0.40, -0.60); work (0.01)
C4: at (0.74, -0.89, 1.04); relaxed (0.73, -0.90, 0.99); force (2.02, 0.01, -0.71); work (0.01)
C5: at (0.85, 0.63, 1.14); relaxed (0.83, 0.61, 1.13); force (-4.01, -0.48, 0.69); work (0.04)
C6: at (0.67, 1.35, -0.20); relaxed (0.77, 1.35, -0.21); force (4.18, 0.06, 0.28); work (0.21)
C7: at (1.95, 1.17, -1.03); relaxed (2.02, 1.14, -1.03); force (4.64, -2.02, 0.10); work (0.19)
O8: at (3.08, 0.66, -0.60); relaxed (3.03, 0.64, -0.60); force (-5.00, 2.23, -1.46); work (0.10)
C9: at (-0.43, 0.96, -1.05); relaxed (-0.44, 0.94, -1.04); force (-3.42, 1.19, 1.81); work (0.01)
C10: at (-1.77, 1.68, -0.75); relaxed (-1.72, 1.68, -0.83); force (3.24, 0.13, -8.49); work (0.42)
O11: at (-0.34, 0.08, -1.83); relaxed (-0.32, 0.03, -1.84); force (0.44, -1.87, -2.06); work (0.06)
H12: at (-0.16, -3.45, 0.59); relaxed (-0.12, -3.47, 0.67); force (2.78, -2.61, 1.81); work (0.15)
H13: at (-0.57, -2.66, -0.82); relaxed (-0.61, -2.71, -0.84); force (-0.21, -0.20, -0.65); work (0.02)
H14: at (-1.87, -3.12, 0.38); relaxed (-1.85, -3.14, 0.36); force (1.15, 0.40, -0.36); work (0.01)
H15: at (1.32, -1.26, 0.14); relaxed (1.35, -1.27, 0.18); force (-0.30, 0.28, 1.24); work (0.02)
H16: at (1.12, -1.42, 1.97); relaxed (1.11, -1.38, 1.90); force (-0.44, 0.68, -1.24); work (0.06)
H17: at (1.77, 0.85, 1.57); relaxed (1.78, 0.87, 1.60); force (1.58, 0.90, 0.72); work (0.03)
H18: at (-0.05, 0.94, 1.80); relaxed (0.02, 0.96, 1.78); force (1.81, -0.24, -0.76); work (0.07)
H19: at (0.68, 2.41, -0.05); relaxed (0.71, 2.43, -0.01); force (-0.39, 0.77, 0.41); work (0.01)
H20: at (1.93, 1.49, -2.13); relaxed (1.97, 1.48, -2.08); force (-0.12, -0.25, 1.42); work (0.03)
H21: at (-1.59, 2.68, -1.20); relaxed (-1.60, 2.71, -1.17); force (-0.32, -0.15, 0.54); work (0.01)
H22: at (-1.92, 1.71, 0.18); relaxed (-1.96, 1.71, 0.23); force (-1.58, 0.26, 7.10); work (0.21)
H23: at (-2.48, 1.20, -1.40); relaxed (-2.52, 1.20, -1.38); force (-0.82, -0.32, 0.23); work (0.02)

Sum of the work: 2.02 eV. Energy above the relaxed shape: 1.94 eV

O=[N+]([O-])N/C=C\c1ccccc1

O1: at (-3.51, -1.33, 2.14); relaxed (-3.64, -1.37, 2.11); force (-15.41, -4.54, -4.00); work (1.15)
N2: at (-2.51, -1.04, 2.41); relaxed (-2.51, -1.04, 2.41); force (13.06, 3.85, 3.38); work (0.00)
O3: at (-2.08, -0.83, 3.53); relaxed (-2.08, -0.83, 3.53); force (1.07, 0.40, 1.02); work (0.00)
N4: at (-1.59, -0.92, 1.39); relaxed (-1.59, -0.92, 1.39); force (1.30, 0.27, -0.33); work (0.00)
C5: at (-2.02, -0.77, 0.07); relaxed (-2.02, -0.77, 0.07); force (0.05, 0.05, 0.15); work (0.00)
C6: at (-1.25, -0.31, -0.92); relaxed (-1.25, -0.31, -0.92); force (-0.06, 0.00, -0.05); work (0.00)
C7: at (0.15, 0.12, -0.83); relaxed (0.15, 0.12, -0.83); force (-0.02, -0.02, 0.02); work (0.00)
C8: at (0.58, 1.21, -1.59); relaxed (0.58, 1.21, -1.59); force (0.01, 0.01, 0.00); work (0.00)
C9: at (1.89, 1.66, -1.52); relaxed (1.89, 1.66, -1.52); force (0.00, -0.01, 0.01); work (0.00)
C10: at (2.80, 1.02, -0.69); relaxed (2.80, 1.02, -0.69); force (0.01, -0.01, -0.01); work (0.00)
C11: at (2.39, -0.08, 0.06); relaxed (2.39, -0.08, 0.06); force (-0.02, 0.01, 0.00); work (0.00)
C12: at (1.08, -0.53, -0.01); relaxed (1.08, -0.53, -0.01); force (0.02, 0.02, -0.03); work (0.00)
H13: at (-0.77, -0.44, 1.72); relaxed (-0.77, -0.44, 1.72); force (-0.01, -0.03, -0.10); work (0.00)
H14: at (-3.05, -1.06, -0.07); relaxed (-3.05, -1.06, -0.07); force (0.00, 0.00, -0.06); work (0.00)
H15: at (-1.74, -0.21, -1.88); relaxed (-1.74, -0.21, -1.88); force (0.01, 0.00, -0.01); work (0.00)
H16: at (-0.13, 1.71, -2.24); relaxed (-0.13, 1.71, -2.24); force (0.00, 0.00, 0.00); work (0.00)
H17: at (2.20, 2.51, -2.11); relaxed (2.20, 2.51, -2.11); force (0.00, 0.00, 0.00); work (0.00)
H18: at (3.82, 1.37, -0.63); relaxed (3.82, 1.37, -0.63); force (-0.01, 0.00, 0.00); work (0.00)
H19: at (3.10, -0.60, 0.69); relaxed (3.10, -0.60, 0.69); force (0.01, 0.00, 0.00); work (0.00)
H20: at (0.79, -1.42, 0.53); relaxed (0.79, -1.42, 0.53); force (-0.01, 0.00, 0.02); work (0.00)

Sum of the work: 1.15 eV. Energy above the relaxed shape: 1.00 eV